Calculated conformers (gas phase, atoms numbered as in the SMILES, hydrogens last, ±0.4 kJ/mol)

**C1C[C@@]23NCS[C@@H]2CNC[C@@H]3CN1**

conformer: shape | ΔE (kJ/mol)
1: N4 on C3 axial; C7 on C3 equatorial; C10 on C11 equatorial; C2 on C3 equatorial; N4 on C3 axial; S6 on C7 equatorial; C12 on C11 equatorial | 0.0
2: hydrogen bond N4-H···N13 2.26 Å | 20.5
3: differs in other angles | 20.9

**C1C[C@@]23NCSCC[C@@H]2CC[C@H]3N1**

conformer: shape; ΔE (kJ/mol)
1: differs in other angles; 0.0
2: differs in other angles; 9.8
3: differs in other angles; 15.9
4: differs in other angles; 20.7

**C1C[C@@]23NCSCC[C@H]2CC[C@@H]3N1**

1: differs in other angles; 0.0
2: differs in other angles; 2.2
3: differs in other angles; 8.7